Distorted molecules: calculated positions (Å) and forces (eV/Å, ±0.009); atoms in the order of the SMILES, hydrogens last

# C=C(O)/C=C\c1ccncc1

Energy above the relaxed shape: 6.531 eV

| atom | x (Å) | y (Å) | z (Å) | Fx (eV/Å) | Fy (eV/Å) | Fz (eV/Å) |
| --- | --- | --- | --- | --- | --- | --- |
| C1 | -1.337 | -2.521 | 2.103 | -1.109 | 1.969 | 2.518 |
| C2 | -1.023 | -1.527 | 1.150 | -3.881 | 1.552 | 19.048 |
| O3 | -0.919 | -1.842 | 0.063 | -3.682 | -12.441 | -7.604 |
| C4 | -1.041 | -0.208 | 1.746 | 3.481 | 4.978 | -5.178 |
| C5 | -0.419 | 1.014 | 1.021 | -3.305 | -6.206 | 4.350 |
| C6 | 0.341 | 0.923 | -0.149 | -6.998 | 7.412 | -2.816 |
| C7 | 1.336 | 0.227 | -0.425 | 9.038 | -8.526 | -0.043 |
| C8 | 2.029 | 0.258 | -1.670 | -1.230 | 0.836 | 0.868 |
| N9 | 1.725 | 1.134 | -2.579 | 3.467 | -0.959 | -2.475 |
| C10 | 0.887 | 2.048 | -2.368 | -7.662 | 3.037 | 1.533 |
| C11 | -0.090 | 1.886 | -1.274 | 6.311 | -2.844 | -0.149 |
| H12 | -1.854 | -2.190 | 3.152 | 1.724 | -0.745 | -2.715 |
| H13 | -1.206 | -3.588 | 1.990 | -0.139 | 0.078 | -0.500 |
| H14 | -0.547 | -1.335 | -0.436 | 6.569 | 9.109 | -9.352 |
| H15 | -1.522 | 0.067 | 2.633 | -0.609 | -0.363 | 1.194 |
| H16 | -0.622 | 1.899 | 1.534 | -0.078 | 1.498 | 0.315 |
| H17 | 1.798 | -0.617 | 0.358 | -1.327 | 2.401 | -1.798 |
| H18 | 2.877 | -0.249 | -2.011 | 0.976 | -1.688 | 0.645 |
| H19 | 0.566 | 2.871 | -3.154 | 1.275 | -1.726 | 1.391 |
| H20 | -0.685 | 2.655 | -1.057 | -2.819 | 2.630 | 0.769 |

# C=C(/C=C\Cl)c1ccc(N)cc1

Energy above the relaxed shape: 0.286 eV

| atom | x (Å) | y (Å) | z (Å) | Fx (eV/Å) | Fy (eV/Å) | Fz (eV/Å) |
| --- | --- | --- | --- | --- | --- | --- |
| C1 | 0.340 | -0.105 | 2.717 | -0.002 | 0.010 | 0.005 |
| C2 | 0.377 | 0.565 | 1.555 | 0.007 | -0.058 | 0.030 |
| C3 | 0.679 | 2.005 | 1.499 | 0.000 | 0.022 | -0.004 |
| C4 | 0.220 | 2.989 | 2.275 | -0.012 | -0.028 | 0.006 |
| Cl5 | -0.902 | 2.802 | 3.571 | 0.003 | 0.004 | -0.004 |
| C6 | 0.151 | -0.100 | 0.254 | -0.015 | -0.158 | -0.237 |
| C7 | -0.443 | 0.589 | -0.805 | -0.019 | -0.003 | -0.020 |
| C8 | -0.689 | -0.029 | -2.023 | 0.125 | -0.158 | 0.184 |
| C9 | -0.337 | -1.364 | -2.224 | 0.722 | -1.456 | 0.595 |
| N10 | -0.524 | -1.972 | -3.465 | -0.115 | 0.125 | -0.131 |
| C11 | 0.300 | -2.138 | -1.188 | -1.882 | 6.584 | 1.069 |
| C12 | 0.515 | -1.432 | 0.037 | 0.116 | -1.426 | -1.029 |
| H13 | 0.095 | -1.158 | 2.743 | 0.005 | 0.015 | -0.001 |
| H14 | 0.551 | 0.387 | 3.655 | -0.006 | -0.008 | -0.015 |
| H15 | 1.339 | 2.324 | 0.701 | 0.007 | -0.001 | -0.008 |
| H16 | 0.517 | 4.015 | 2.126 | 0.004 | 0.005 | 0.000 |
| H17 | -0.739 | 1.622 | -0.669 | 0.002 | -0.001 | -0.001 |
| H18 | -1.155 | 0.528 | -2.826 | 0.011 | -0.058 | -0.003 |
| H19 | -0.604 | -2.975 | -3.427 | -0.006 | 0.020 | -0.010 |
| H20 | -1.262 | -1.568 | -4.017 | -0.007 | -0.008 | -0.053 |
| H21 | 0.580 | -3.085 | -1.324 | 1.054 | -3.516 | -0.492 |
| H22 | 1.014 | -1.981 | 0.824 | 0.009 | 0.094 | 0.123 |